## Interaction energies (calculated, isolated molecules, molecules kept rigid in the shapes that they have in contact, zero with the same shapes far apart, ±0.4 kJ/mol)

### CC#C/C=C/P and trimethylamine (CN(C)C), C···N

distance (Å): energy (kJ/mol)
3.04: -10
3.24: -18
3.44: -19
3.64: -18
3.84: -16
4.14: -12
4.44: -9
4.94: -5
5.44: -3
6.44: -1
7.44: 0
9.44: 0

### C[C@@H]1CN1 and hydrogen sulfide (S), N···S

2.98: -9
3.18: -19
3.38: -21
3.58: -20
3.78: -17
4.08: -13
4.38: -10
4.88: -6
5.38: -3
6.38: -1
7.38: -1
9.38: 0